## Computed vibrations (gas phase, harmonic)

### C=C(C)CC(=O)Cc1ccccc1, C12H14O

Frequencies (harmonic, cm-1): 38, 49, 60, 87, 109, 143, 178, 235, 300, 354, 377, 411, 412, 469, 478, 528, 565, 628, 653, 707, 714, 756, 808, 850, 861, 876, 914, 916, 943, 973, 990, 998, 1007, 1019, 1040, 1051, 1071, 1099, 1128, 1173, 1193, 1202, 1220, 1257, 1296, 1302, 1329, 1340, 1369, 1420, 1448, 1466, 1477, 1488, 1490, 1498, 1532, 1632, 1651, 1702, 1765, 3029, 3039, 3060, 3091, 3103, 3120, 3129, 3140, 3177, 3182, 3190, 3198, 3208, 3229
Zero-point energy: 142.9 kcal/mol
Entropy at 298.15 K (vibrations below 60 cm^-1 counted as 60): 467.6 J/(mol K)
Rotational constants (GHz): 1.180, 0.645, 0.522

### C=C(C)CC(=O)[SiH3], C5H10OSi

Frequencies (harmonic, cm-1): 21, 73, 111, 126, 182, 232, 351, 371, 411, 429, 523, 589, 632, 690, 753, 845, 913, 923, 934, 952, 960, 994, 1023, 1071, 1108, 1202, 1270, 1321, 1420, 1450, 1468, 1489, 1500, 1692, 1711, 2255, 2265, 2283, 3031, 3041, 3092, 3106, 3132, 3144, 3234
Zero-point energy: 83.4 kcal/mol
Entropy at 298.15 K (vibrations below 60 cm^-1 counted as 60): 397.0 J/(mol K)
Rotational constants (GHz): 2.866, 1.557, 1.231

### C=C(C)CC(=O)c1ccc(C(F)(F)F)cc1, C12H11F3O

Frequencies (harmonic, cm-1): 4, 21, 34, 62, 79, 128, 142, 185, 198, 236, 265, 349, 369, 390, 406, 409, 425, 478, 497, 517, 585, 594, 611, 640, 687, 712, 747, 774, 810, 838, 859, 881, 917, 944, 982, 993, 1007, 1030, 1036, 1062, 1078, 1093, 1127, 1181, 1182, 1204, 1211, 1284, 1307, 1324, 1336, 1340, 1362, 1421, 1439, 1451, 1476, 1491, 1498, 1551, 1627, 1666, 1703, 1740, 3033, 3054, 3094, 3110, 3134, 3141, 3199, 3214, 3216, 3227, 3231
Zero-point energy: 128.2 kcal/mol
Entropy at 298.15 K (vibrations below 60 cm^-1 counted as 60): 516.2 J/(mol K)
Rotational constants (GHz): 1.151, 0.244, 0.222